Conformers, computed (isolated molecules, atoms numbered as in the SMILES, hydrogens last, machine-learned potential, ±0.4 kJ/mol):

**CCCC(=O)N(C)CO**

conformer	shape	relative energy (kJ/mol)
1	C1-C2-C3-C4 71°; C2-C3-C4-O5 14°; C3-C4-N6-C7 -21°; C4-N6-C8-O9 68°; N6-C8-O9-H22 -70°; hydrogen bond O9-H···O5 2.27 Å	0.00
2	C1-C2-C3-C4 179°; C2-C3-C4-O5 -7°; C3-C4-N6-C7 20°; C4-N6-C8-O9 -68°; N6-C8-O9-H22 70°; hydrogen bond O9-H···O5 2.28 Å	0.53
3	C1-C2-C3-C4 73°; C2-C3-C4-O5 3°; C3-C4-N6-C7 16°; C4-N6-C8-O9 -67°; N6-C8-O9-H22 70°; hydrogen bond O9-H···O5 2.25 Å	1.20
4	C1-C2-C3-C4 -60°; C2-C3-C4-O5 106°; C3-C4-N6-C7 -24°; C4-N6-C8-O9 68°; N6-C8-O9-H22 -70°; hydrogen bond O9-H···O5 2.26 Å	3.06
5	C1-C2-C3-C4 -177°; C2-C3-C4-O5 103°; C3-C4-N6-C7 -21°; C4-N6-C8-O9 68°; N6-C8-O9-H22 -70°; hydrogen bond O9-H···O5 2.26 Å	3.19

**CCCC(=O)N(C)COc1ccccc1**

conformer	shape	relative energy (kJ/mol)
1	C1-C2-C3-C4 -179°; C2-C3-C4-O5 7°; C3-C4-N6-C7 2°; C4-N6-C8-O9 -120°; N6-C8-O9-C10 66°	0.00
2	C1-C2-C3-C4 73°; C2-C3-C4-O5 4°; C3-C4-N6-C7 -3°; C4-N6-C8-O9 121°; N6-C8-O9-C10 -69°	0.47
3	C1-C2-C3-C4 -177°; C2-C3-C4-O5 89°; C3-C4-N6-C7 -3°; C4-N6-C8-O9 122°; N6-C8-O9-C10 -69°	2.88
4	C1-C2-C3-C4 -73°; C2-C3-C4-O5 -9°; C3-C4-N6-C7 -173°; C4-N6-C8-O9 -79°; N6-C8-O9-C10 -179°	5.61
5	C1-C2-C3-C4 -72°; C2-C3-C4-O5 -7°; C3-C4-N6-C7 172°; C4-N6-C8-O9 77°; N6-C8-O9-C10 179°	5.73

**CCCC(=O)N(C)CS**

conformer	shape	relative energy (kJ/mol)
1	C1-C2-C3-C4 72°; C2-C3-C4-O5 10°; C3-C4-N6-C7 -19°; C4-N6-C8-S9 77°; N6-C8-S9-H22 -73°	0.00
2	C1-C2-C3-C4 -179°; C2-C3-C4-O5 5°; C3-C4-N6-C7 -20°; C4-N6-C8-S9 80°; N6-C8-S9-H22 -73°	0.52
3	C1-C2-C3-C4 -73°; C2-C3-C4-O5 -2°; C3-C4-N6-C7 -17°; C4-N6-C8-S9 79°; N6-C8-S9-H22 -73°	0.95
4	C1-C2-C3-C4 178°; C2-C3-C4-O5 -89°; C3-C4-N6-C7 -18°; C4-N6-C8-S9 80°; N6-C8-S9-H22 -72°	2.02
5	C1-C2-C3-C4 -177°; C2-C3-C4-O5 100°; C3-C4-N6-C7 -20°; C4-N6-C8-S9 78°; N6-C8-S9-H22 -72°	3.41

**CCCC(=O)N(C)CS(C)(=O)=O**

conformer	shape	relative energy (kJ/mol)
1	C1-C2-C3-C4 -72°; C2-C3-C4-O5 -11°; C3-C4-N6-C7 -5°; C4-N6-C8-S9 95°; N6-C8-S9-C10 -69°	0.00
2	C1-C2-C3-C4 -179°; C2-C3-C4-O5 2°; C3-C4-N6-C7 6°; C4-N6-C8-S9 -94°; N6-C8-S9-C10 70°	0.63
3	C1-C2-C3-C4 177°; C2-C3-C4-O5 -92°; C3-C4-N6-C7 8°; C4-N6-C8-S9 -94°; N6-C8-S9-C10 72°	3.12
4	C1-C2-C3-C4 65°; C2-C3-C4-O5 -99°; C3-C4-N6-C7 0°; C4-N6-C8-S9 96°; N6-C8-S9-C10 -73°	3.23
5	C1-C2-C3-C4 -62°; C2-C3-C4-O5 95°; C3-C4-N6-C7 -10°; C4-N6-C8-S9 93°; N6-C8-S9-C10 -71°	4.13

**CCCC(=O)N(C)Cc1ccc(Cl)cc1**

conformer	shape	relative energy (kJ/mol)
1	C1-C2-C3-C4 71°; C2-C3-C4-O5 13°; C3-C4-N6-C7 -9°; C4-N6-C8-C9 97°; N6-C8-C9-C10 109°	0.00
2	C1-C2-C3-C4 -72°; C2-C3-C4-O5 -8°; C3-C4-N6-C7 -10°; C4-N6-C8-C9 93°; N6-C8-C9-C10 -74°	0.30
3	C1-C2-C3-C4 -73°; C2-C3-C4-O5 -5°; C3-C4-N6-C7 -12°; C4-N6-C8-C9 96°; N6-C8-C9-C10 109°	0.34
4	C1-C2-C3-C4 180°; C2-C3-C4-O5 -1°; C3-C4-N6-C7 13°; C4-N6-C8-C9 -92°; N6-C8-C9-C10 -104°	0.40
5	C1-C2-C3-C4 -73°; C2-C3-C4-O5 -3°; C3-C4-N6-C7 -5°; C4-N6-C8-C9 99°; N6-C8-C9-C10 -65°	0.96

**CCCC(=O)N(C)Cc1ccc([N+](=O)[O-])cc1**

conformer	shape	relative energy (kJ/mol)
1	C1-C2-C3-C4 -71°; C2-C3-C4-O5 -11°; C3-C4-N6-C7 10°; C4-N6-C8-C9 -94°; N6-C8-C9-C10 71°	0.00
2	C1-C2-C3-C4 -180°; C2-C3-C4-O5 -1°; C3-C4-N6-C7 11°; C4-N6-C8-C9 -93°; N6-C8-C9-C10 71°	0.29
3	C1-C2-C3-C4 -180°; C2-C3-C4-O5 -2°; C3-C4-N6-C7 12°; C4-N6-C8-C9 -92°; N6-C8-C9-C10 74°	0.34
4	C1-C2-C3-C4 73°; C2-C3-C4-O5 5°; C3-C4-N6-C7 11°; C4-N6-C8-C9 -96°; N6-C8-C9-C10 67°	0.41
5	C1-C2-C3-C4 179°; C2-C3-C4-O5 7°; C3-C4-N6-C7 -6°; C4-N6-C8-C9 100°; N6-C8-C9-C10 117°	0.65